Enthalpies of isomers (computed, isolated molecules, 298.15 K)

C9H12O2 (±0.009 eV)

{"isomer": "C#C/C=C/[C@@H](CCO)OC=C", "enthalpy_above_the_lowest_of_these_ev": 0.061}
{"isomer": "C#C/C=C\\[C@@H](CCO)OC=C", "enthalpy_above_the_lowest_of_these_ev": 0.000}

C11H17F2N7O3S (±0.015 eV)

{"isomer": "C#C[C@@](CO)(c1nnns1)N(C)[C@@](N)([C@H](C)[N+](=O)[O-])C(F)(F)NC", "enthalpy_above_the_lowest_of_these_ev": 0.250}
{"isomer": "C#C[C@@](CO)(c1nnns1)N(C)[C@](N)([C@H](C)[N+](=O)[O-])C(F)(F)NC", "enthalpy_above_the_lowest_of_these_ev": 0.124}
{"isomer": "C#C[C@@](CO)(c1nnns1)N(C)[C@@](N)([C@@H](C)[N+](=O)[O-])C(F)(F)NC", "enthalpy_above_the_lowest_of_these_ev": 0.080}
{"isomer": "C#C[C@@](CO)(c1nnns1)N(C)[C@](N)([C@@H](C)[N+](=O)[O-])C(F)(F)NC", "enthalpy_above_the_lowest_of_these_ev": 0.000}

C10H8FNO4 (±0.011 eV)

{"isomer": "O=C(F)/C=C\\[C@@H](O)c1ccc([N+](=O)[O-])cc1", "enthalpy_above_the_lowest_of_these_ev": 0.032}
{"isomer": "O=C(F)/C=C/[C@@H](O)c1ccc([N+](=O)[O-])cc1", "enthalpy_above_the_lowest_of_these_ev": 0.000}

C4H5BrO2 (±0.007 eV)

{"isomer": "O=C/C=C\\[C@@H](O)Br", "enthalpy_above_the_lowest_of_these_ev": 0.023}
{"isomer": "O=C/C=C/[C@@H](O)Br", "enthalpy_above_the_lowest_of_these_ev": 0.000}

C16H31NO4S (±0.014 eV)

{"isomer": "CC[C@@H](C[C@@H](O)CO)O[C@H]1C[C@@H]2N[C@]2(C(C)(C)C)[C@@H](O)CS1", "enthalpy_above_the_lowest_of_these_ev": 0.148}
{"isomer": "CC[C@@H](C[C@@H](O)CO)O[C@@H]1C[C@H]2N[C@@]2(C(C)(C)C)[C@H](O)CS1", "enthalpy_above_the_lowest_of_these_ev": 0.005}
{"isomer": "CC[C@@H](C[C@H](O)CO)O[C@@H]1C[C@@H]2N[C@]2(C(C)(C)C)[C@@H](O)CS1", "enthalpy_above_the_lowest_of_these_ev": 0.000}

C8H18ClNSi (±0.02 eV)

{"isomer": "CN(/C=C/CCl)C[Si](C)(C)C", "enthalpy_above_the_lowest_of_these_ev": 0.220}
{"isomer": "CN(/C=C/[Si](C)(C)C)CCCl", "enthalpy_above_the_lowest_of_these_ev": 0.000}